Bonds broken and formed (computed, isolated molecules, 298.15 K, bond dissociation enthalpies in kJ/mol, ±3 kJ/mol):

CC(=O)c1cc(CO)nc(-c2ccccc2)n1 + chloromethane, CCl → methane, C + O=C(CCl)c1cc(CO)nc(-c2ccccc2)n1; broken H-C in CC(=O)c1cc(CO)nc(-c2ccccc2)n1 399.5, C-Cl in chloromethane, CCl 349.7; formed H-C in methane, C 438.0, C-Cl in O=C(CCl)c1cc(CO)nc(-c2ccccc2)n1 309.8; ΔH 749.2 - 747.8 = 1.4 kJ/mol

CC(=O)c1cc(Cl)nc(Cl)n1 + hydrogen, [H][H] → CC(=O)c1ccnc(Cl)n1 + hydrogen chloride, Cl; broken C-Cl in CC(=O)c1cc(Cl)nc(Cl)n1 386.6, H-H in hydrogen, [H][H] 435.4; formed C-H in CC(=O)c1ccnc(Cl)n1 452.0, Cl-H in hydrogen chloride, Cl 431.1; ΔH 822.0 - 883.1 = -61.1 kJ/mol